Distorted molecules, computed positions (Å), relaxed positions (Å), forces (eV/Å, ±0.009) and work on the way back, half of force times distance (eV). Atoms in the order of the SMILES, hydrogens last

## C[S@@](=O)[C@H](C=O)CC#N

Positions:
C1 0.37 1.92 0.76
S2 -0.65 1.47 -0.65
O3 0.17 1.72 -1.86
C4 -0.63 -0.36 -0.41
C5 -1.37 -0.71 0.85
O6 -0.81 -1.03 1.87
C7 0.79 -0.90 -0.48
C8 0.78 -2.32 -0.82
N9 0.73 -3.45 -1.09
H10 1.37 1.53 0.61
H11 -0.07 1.55 1.68
H12 0.39 2.92 0.76
H13 -1.22 -0.69 -1.27
H14 -2.47 -0.62 0.81
H15 1.34 -0.35 -1.25
H16 1.28 -0.78 0.48

Relaxed positions:
C1 0.37 1.92 0.76
S2 -0.65 1.47 -0.65
O3 0.17 1.72 -1.86
C4 -0.63 -0.36 -0.41
C5 -1.37 -0.71 0.85
O6 -0.81 -1.03 1.87
C7 0.79 -0.90 -0.48
C8 0.78 -2.32 -0.82
N9 0.73 -3.45 -1.09
H10 1.37 1.53 0.61
H11 -0.07 1.55 1.68
H12 0.40 3.01 0.77
H13 -1.22 -0.69 -1.27
H14 -2.47 -0.62 0.81
H15 1.34 -0.35 -1.25
H16 1.28 -0.78 0.48

Forces:
C1 -0.04 -3.55 -0.04
S2 -0.02 -0.06 0.01
O3 0.01 0.00 0.00
C4 0.01 0.00 -0.04
C5 -0.01 -0.01 0.01
O6 0.00 0.00 0.00
C7 -0.01 -0.02 0.03
C8 0.00 0.05 0.01
N9 0.00 -0.03 -0.01
H10 -0.01 -0.07 0.01
H11 -0.01 -0.07 0.01
H12 0.08 3.75 0.03
H13 0.00 0.00 0.01
H14 0.01 0.00 0.00
H15 0.01 0.00 -0.01
H16 0.00 0.00 -0.01

Work:
C1 0.00
S2 0.00
O3 0.00
C4 0.00
C5 0.00
O6 0.00
C7 0.00
C8 0.00
N9 0.00
H10 0.00
H11 0.00
H12 0.17
H13 0.00
H14 0.00
H15 0.00
H16 0.00

Sum of the work: 0.17 eV. Energy above the relaxed shape: 0.15 eV

## CP(C)c1nccc(F)n1

Positions:
C1 -1.43 1.56 -1.36
P2 -0.34 0.14 -1.70
C3 1.29 1.05 -1.89
C4 -0.14 -0.54 -0.04
N5 -1.25 -0.63 0.74
C6 -1.06 -1.16 1.92
C7 0.15 -1.66 2.40
C8 1.21 -1.56 1.49
F9 2.37 -1.99 1.86
N10 1.08 -1.01 0.32
H11 -2.40 1.17 -1.07
H12 -1.07 2.19 -0.55
H13 -1.56 2.14 -2.26
H14 1.46 1.73 -1.03
H15 2.07 0.34 -1.88
H16 1.29 1.66 -2.75
H17 -1.96 -1.25 2.54
H18 0.24 -2.19 3.33

Relaxed positions:
C1 -1.44 1.55 -1.35
P2 -0.30 0.17 -1.72
C3 1.30 1.06 -1.85
C4 -0.12 -0.52 -0.03
N5 -1.22 -0.60 0.72
C6 -1.08 -1.19 1.92
C7 0.12 -1.69 2.37
C8 1.18 -1.55 1.48
F9 2.38 -2.01 1.84
N10 1.10 -0.99 0.31
H11 -2.41 1.15 -1.06
H12 -1.07 2.19 -0.56
H13 -1.57 2.14 -2.26
H14 1.46 1.73 -1.01
H15 2.11 0.34 -1.89
H16 1.29 1.63 -2.78
H17 -1.97 -1.25 2.53
H18 0.25 -2.16 3.33

Forces:
C1 -0.34 -0.41 0.36
P2 0.68 0.74 -0.77
C3 -1.23 -0.03 1.78
C4 -0.04 -0.40 1.13
N5 0.74 0.75 -1.55
C6 -0.60 -0.92 1.66
C7 0.07 -0.10 -0.73
C8 -2.43 0.64 0.79
F9 1.64 -0.58 0.07
N10 0.23 0.43 -1.09
H11 -0.14 0.00 0.02
H12 0.16 0.12 0.01
H13 0.09 0.15 -0.24
H14 -0.15 -0.24 -0.15
H15 0.92 -0.69 -0.27
H16 -0.05 0.34 -1.12
H17 0.44 0.06 -0.12
H18 0.02 0.13 0.22

Work:
C1 0.01
P2 0.03
C3 0.03
C4 0.00
N5 0.04
C6 0.02
C7 0.01
C8 0.04
F9 0.01
N10 0.01
H11 0.00
H12 0.00
H13 0.00
H14 0.00
H15 0.02
H16 0.01
H17 0.00
H18 0.00

Sum of the work: 0.23 eV. Energy above the relaxed shape: 0.22 eV

## C[S@@](=O)C[C@@H](CO)Oc1ccccc1

Positions:
C1 0.87 -4.41 0.99
S2 1.41 -2.97 -0.20
O3 0.74 -3.62 -1.51
C4 0.19 -1.95 0.49
C5 0.03 -0.55 -0.25
C6 -0.35 -0.52 -1.66
O7 0.77 -0.99 -2.59
O8 -0.71 0.18 0.60
C9 -0.49 1.58 0.56
C10 0.43 2.13 -0.33
C11 0.48 3.80 -0.33
C12 -0.40 4.45 0.46
C13 -1.20 3.59 1.18
C14 -1.36 2.44 1.28
H15 1.44 -5.31 0.64
H16 1.18 -4.14 1.76
H17 -0.22 -4.62 0.68
H18 0.47 -1.73 1.57
H19 -0.70 -2.37 0.26
H20 1.21 -0.18 -0.10
H21 -1.27 -1.30 -1.80
H22 -0.61 0.55 -1.85
H23 0.74 -1.91 -2.54
H24 1.10 1.81 -0.97
H25 1.23 4.20 -1.12
H26 -0.43 5.35 0.49
H27 -2.07 4.35 1.87
H28 -2.14 1.87 1.90

Relaxed positions:
C1 0.87 -4.42 0.90
S2 1.30 -3.08 -0.20
O3 0.79 -3.49 -1.55
C4 0.12 -1.90 0.48
C5 0.16 -0.55 -0.22
C6 -0.33 -0.57 -1.67
O7 0.70 -0.92 -2.57
O8 -0.68 0.27 0.58
C9 -0.54 1.63 0.49
C10 0.40 2.28 -0.32
C11 0.46 3.67 -0.30
C12 -0.39 4.42 0.50
C13 -1.32 3.76 1.30
C14 -1.40 2.37 1.30
H15 1.47 -5.28 0.58
H16 1.12 -4.15 1.92
H17 -0.19 -4.64 0.79
H18 0.38 -1.77 1.53
H19 -0.88 -2.34 0.39
H20 1.19 -0.16 -0.20
H21 -1.19 -1.24 -1.75
H22 -0.66 0.44 -1.93
H23 0.80 -1.88 -2.51
H24 1.06 1.73 -0.97
H25 1.18 4.17 -0.93
H26 -0.34 5.50 0.50
H27 -1.99 4.32 1.93
H28 -2.11 1.85 1.92

Forces:
C1 -4.01 -4.19 -14.55
S2 -1.87 -4.43 -2.19
O3 1.57 2.05 2.06
C4 1.48 3.72 0.25
C5 7.13 -1.40 2.38
C6 -0.87 -2.01 -2.61
O7 -2.04 3.71 1.77
O8 -1.86 2.89 1.41
C9 1.22 -1.31 -2.50
C10 -3.02 6.67 3.65
C11 1.57 -4.45 -1.98
C12 2.46 -10.84 -1.95
C13 -3.77 18.83 3.26
C14 -2.44 -17.26 1.91
H15 -0.23 0.80 0.15
H16 3.75 3.93 13.08
H17 1.67 0.78 1.10
H18 -0.76 -0.38 -1.33
H19 -3.01 -2.10 0.35
H20 -2.64 -0.42 -1.03
H21 1.82 2.11 -0.01
H22 0.05 -1.33 -0.62
H23 -0.09 -2.53 0.19
H24 2.56 -2.29 -2.52
H25 -1.48 -0.38 1.70
H26 -0.75 10.99 0.64
H27 2.40 -2.34 -1.79
H28 1.15 1.18 -0.82

Work:
C1 0.68
S2 0.35
O3 0.13
C4 0.04
C5 0.50
C6 0.05
O7 0.22
O8 0.09
C9 0.02
C10 0.56
C11 0.24
C12 0.14
C13 2.02
C14 0.67
H15 0.00
H16 0.91
H17 0.08
H18 0.07
H19 0.26
H20 0.07
H21 0.14
H22 0.10
H23 -0.04
H24 0.04
H25 0.20
H26 0.79
H27 0.08
H28 0.00

Sum of the work: 8.42 eV. Energy above the relaxed shape: 8.26 eV